**Computed bonds broken and formed (gas phase, 298.15 K, bond dissociation enthalpies in kcal/mol, machine-learned potential, ±0.6 kcal/mol)**

CC#CCN=C(CC(F)F)OC + ammonia (N) -> NC(F)F + CC#CCN=C(C)OC; broken C-C in CC#CCN=C(CC(F)F)OC 88.6, N-H in ammonia (N) 107.2; formed C-N in NC(F)F 100.1, C-H in CC#CCN=C(C)OC 95.9; ΔH 195.8 - 196.0 = -0.2 kcal/mol